Proton affinities, calculated (gas phase, 298.15 K, from a machine-learned potential, ±0.02 eV)

Cc1cc(O)c[nH]1

ion formed	atom	proton affinity (eV)
Cc1cc([OH2+])c[nH]1	O	8.066

Cc1cc(S)nn1CN

ion formed	atom	proton affinity (eV)
Cc1cc(S)[nH+]n1CN	N	9.798
Cc1cc(S)nn1C[NH3+]	N	9.311
Cc1cc([SH2+])nn1CN	S	8.403

Cc1ccc(NN)nc1

ion formed	atom	proton affinity (eV)
Cc1ccc(NN)[nH+]c1	N	10.224
Cc1ccc(N[NH3+])nc1	N	9.522
Cc1ccc([NH2+]N)nc1	N	9.237